**Geometry, calculated (gas phase, Å, at the energy minimum)**

42
C14H21N5S2
N 1.60 1.61 -0.69
C 0.55 2.51 1.35
C -1.96 -0.25 -0.32
H -3.13 -2.88 -0.48
C 3.65 -1.02 0.35
H -3.45 -0.94 1.05
C -2.45 -1.24 0.74
N -0.52 0.12 -2.25
H -1.80 -1.11 1.62
H -2.70 -3.32 1.16
H -0.96 -4.11 -0.45
C -0.44 1.35 1.53
C -1.01 -3.06 -0.17
C -2.41 -2.70 0.32
N 3.92 -0.79 1.62
C 0.93 2.76 -0.11
C 1.85 2.21 2.11
H -0.80 1.35 2.56
H 4.11 -1.91 -0.07
H 0.11 3.42 1.74
C -0.67 -0.69 -1.03
H -1.79 1.79 -2.41
H 0.34 -2.43 -1.75
H 2.48 3.10 2.12
C 2.36 0.80 0.07
H 1.20 1.21 -1.53
C 2.57 1.07 1.45
S -3.13 -0.06 -1.70
H 0.18 -0.50 -0.36
N 3.31 0.27 2.19
H 1.58 3.64 -0.15
H 0.05 2.96 -0.71
S -1.87 1.43 0.41
H 0.06 0.40 1.37
H -1.38 -2.36 -2.17
N 2.87 -0.30 -0.48
C -1.79 0.73 -2.65
H -0.21 -0.50 -2.99
H -1.98 0.60 -3.71
H -0.28 -2.90 0.63
H 1.66 1.94 3.15
C -0.66 -2.18 -1.37

Structure: c1nnc2c(n1)NC[C@@H](CS[C@]13CCCC[C@H]1NCS3)C2

20
C9H7N3S
H -0.73 -2.16 -2.15
C -0.56 -0.53 0.85
C 0.16 0.58 0.48
C -1.00 -0.49 2.29
S 0.46 1.72 1.76
H -1.00 -1.47 2.76
H -2.02 -0.10 2.34
N 1.25 1.85 -1.23
C -0.04 0.47 2.99
C 1.29 0.99 -3.35
H -1.45 -2.39 0.22
N 0.63 -0.11 -3.10
H 0.86 -0.05 3.32
C -0.50 -1.41 -1.41
C 0.56 0.74 -0.87
H -0.49 0.98 3.84
H 1.62 1.17 -4.36
N 1.61 1.98 -2.47
C -0.89 -1.52 -0.10
C 0.23 -0.26 -1.81

Structure: c1nnc2c3c(ccc2n1)CCS3

32
C15H11N5O
C -2.42 -0.23 0.53
H -0.38 -2.02 0.90
H -3.02 -0.37 -2.07
H -2.19 -0.58 1.54
C 1.42 1.70 2.04
C -0.11 -2.70 -1.16
C 1.76 1.39 -0.36
N 3.63 1.69 1.12
H -3.50 -0.28 0.41
C -0.73 -1.95 -0.12
H -0.02 1.14 -1.49
H -2.51 1.84 1.12
N 1.90 1.89 3.29
C -0.54 -2.60 -2.51
C -1.62 -1.74 -2.87
C -1.97 1.24 0.39
N 0.90 -3.55 -1.10
N 3.19 1.98 3.46
N 0.20 -3.39 -3.26
C -2.19 -1.03 -1.85
H -2.25 1.61 -0.60
H 5.05 1.96 2.58
C -0.49 1.40 0.60
H -0.61 1.69 2.73
H 2.43 1.31 -1.20
C 0.02 1.60 1.85
H -1.96 -1.67 -3.89
C 0.40 1.30 -0.51
C 4.00 1.88 2.37
C -1.75 -1.12 -0.48
C 2.30 1.59 0.93
O 1.07 -3.97 -2.39

Structure: c1nnc2cc(CCc3ccc4nonc4c3)ccc2n1

32
C13H14N4O
C 1.59 0.01 3.17
N -2.92 0.26 -2.81
C 1.72 -1.74 1.58
H 0.88 0.28 3.95
H -0.28 -1.07 1.59
N -3.09 2.52 -3.31
C 0.66 -0.75 1.14
C -2.24 -0.68 -2.22
H 2.68 -1.39 1.18
C -0.48 0.77 -1.41
H 1.81 -3.43 0.05
C -1.21 1.81 -2.04
H 0.43 1.01 -0.89
C 1.73 -1.55 3.08
H -2.63 -1.69 -2.28
N -0.72 3.08 -1.97
C 0.70 -1.46 -0.23
H 2.54 0.47 3.44
H 0.25 -3.25 0.91
C 1.10 0.55 1.77
C -2.55 3.71 -3.19
H 0.32 1.30 1.88
H 1.50 -1.09 -0.88
H 1.93 0.99 1.23
C -2.41 1.53 -2.72
C -1.01 -0.49 -1.50
O -0.50 -1.61 -0.97
N -1.39 4.03 -2.55
H 0.88 -2.04 3.54
C 1.14 -2.73 0.54
H -3.06 4.55 -3.64
H 2.64 -1.90 3.58

Structure: c1nnc2cc(O[C@@H]3C[C@@H]4CCC[C@H]43)cnc2n1

39
C15H18N4OS
C 2.52 -2.82 2.25
H 1.49 -2.43 4.10
H -5.29 1.16 -4.18
H 3.48 -2.65 0.46
H 1.88 0.32 1.56
O 0.54 0.84 -0.60
C -0.30 2.13 -3.84
C 1.14 -0.45 1.29
H -0.75 -0.52 0.29
H -1.45 1.83 0.87
C 0.38 1.78 -2.72
C 0.67 -1.14 2.58
C -0.01 0.24 0.58
H -0.08 -1.89 2.30
H 0.18 2.61 -4.68
C 1.84 -1.87 3.23
H -0.29 -0.70 4.46
C -0.67 1.32 1.43
H 3.38 -3.29 2.71
C 1.83 -1.46 0.39
H 1.44 1.97 -2.61
H 2.58 -1.14 3.58
N 2.95 -2.06 1.09
C -4.23 1.34 -4.06
H -2.17 0.39 -0.88
C 0.03 -0.18 3.56
H 2.20 -0.97 -0.51
C -2.34 1.22 -2.85
H 1.08 -2.21 0.08
C -1.62 0.87 -1.68
H 1.80 -3.62 1.98
N -3.64 1.96 -5.12
C -0.28 1.14 -1.63
S -1.44 0.62 2.89
C -1.69 1.85 -3.93
N -3.67 0.96 -2.93
H 0.09 2.05 1.71
H 0.75 0.59 3.86
N -2.36 2.21 -5.05

Structure: c1nnc2ccc(O[C@@H]3CSC[C@@H]4CCNC[C@H]43)cc2n1

39
C15H18N4OS
C 1.58 -3.96 0.45
H 0.20 -2.15 -0.94
H -1.46 -0.20 0.69
H 3.14 -3.13 1.69
H -4.36 5.11 -1.97
C 0.12 -1.56 1.12
H 1.85 -5.00 0.64
N -1.61 4.39 -3.50
N 0.13 -3.86 0.34
C -0.38 -0.14 0.85
H 2.09 -3.64 -0.48
C -1.19 3.40 -2.69
H -0.63 0.45 2.89
C -0.31 1.33 -1.03
H 1.52 -1.14 3.48
C 1.63 -1.62 1.38
H -0.20 -4.50 -0.37
H -0.39 -1.90 2.03
H -1.35 -2.48 -0.15
C 2.05 -3.08 1.59
H 2.14 -1.23 0.50
C -1.49 1.95 -0.72
C -0.27 -2.50 -0.01
C 2.03 -0.78 2.58
H -0.46 1.81 1.78
H 1.61 -3.45 2.52
S 1.66 0.98 2.36
N -2.74 4.99 -3.23
C 0.03 2.74 -2.98
N -3.12 3.62 -1.29
C -0.10 0.81 2.00
C -1.95 3.00 -1.56
H -2.10 1.69 0.12
O 0.24 0.30 -0.36
H 1.39 1.21 -2.35
H 0.60 3.06 -3.84
C 0.46 1.74 -2.17
C -3.44 4.57 -2.14
H 3.10 -0.83 2.75

Structure: c1nnc2ccc(O[C@@H]3CSC[C@H]4CCNC[C@@H]43)cc2n1